Relaxed molecules: computed positions (Å); atoms in the order of the SMILES, hydrogens last

# C=CC[C@@H]1C=C[C@@H](C(=C)C)C=C1

atom x y z
C1 -2.118 -0.007 3.877
C2 -1.570 0.962 3.145
C3 -1.761 1.128 1.671
C4 -0.445 0.976 0.878
C5 -0.651 1.379 -0.550
C6 -0.397 0.592 -1.595
C7 0.162 -0.798 -1.485
C8 1.463 -0.921 -2.259
C9 1.567 -1.754 -3.297
C10 2.605 -0.068 -1.796
C11 0.349 -1.206 -0.051
C12 0.096 -0.417 0.993
H13 -2.764 -0.749 3.426
H14 -1.942 -0.080 4.940
H15 -0.922 1.687 3.630
H16 -2.483 0.398 1.301
H17 -2.166 2.123 1.468
H18 0.275 1.669 1.333
H19 -1.052 2.372 -0.720
H20 -0.586 0.955 -2.599
H21 -0.544 -1.493 -1.953
H22 0.731 -2.363 -3.614
H23 2.491 -1.846 -3.852
H24 2.336 0.989 -1.832
H25 2.857 -0.294 -0.758
H26 3.487 -0.228 -2.413
H27 0.727 -2.209 0.116
H28 0.257 -0.793 1.997

Angles: C1–C2–C3 125°, C2–C3–C4 113°, C3–C4–C5 110°, C3–C4–C12 111°, C5–C4–C12 112°, C4–C5–C6 124°, C5–C6–C7 124°, C6–C7–C8 111°, C6–C7–C11 112°, C8–C7–C11 111°, C7–C8–C9 121°, C7–C8–C10 117°, C9–C8–C10 122°, C7–C11–C12 124°, C4–C12–C11 124°

# Cc1ccc(CC[C@H](O)Cl)cc1

atom x y z
C1 -3.736 0.769 0.910
C2 -2.282 0.747 0.529
C3 -1.887 0.510 -0.786
C4 -0.542 0.518 -1.144
C5 0.449 0.762 -0.196
C6 1.908 0.732 -0.567
C7 2.614 -0.533 -0.081
C8 2.011 -1.811 -0.608
O9 2.688 -2.877 -0.042
Cl10 2.147 -1.871 -2.422
C11 0.054 0.996 1.122
C12 -1.289 0.989 1.478
H13 -3.877 0.421 1.932
H14 -4.324 0.133 0.249
H15 -4.140 1.779 0.845
H16 -2.638 0.316 -1.541
H17 -0.258 0.325 -2.170
H18 2.416 1.593 -0.131
H19 2.011 0.810 -1.648
H20 3.669 -0.518 -0.358
H21 2.557 -0.598 1.008
H22 0.937 -1.862 -0.432
H23 2.277 -3.695 -0.333
H24 0.806 1.188 1.879
H25 -1.571 1.174 2.507

Angles: C1–C2–C3 121°, C1–C2–C12 121°, C3–C2–C12 118°, C2–C3–C4 121°, C3–C4–C5 121°, C4–C5–C6 121°, C4–C5–C11 118°, C6–C5–C11 121°, C5–C6–C7 113°, C6–C7–C8 114°, C7–C8–O9 108°, C7–C8–Cl10 110°, O9–C8–Cl10 110°, C5–C11–C12 121°, C2–C12–C11 121°

# CC(C)CC(=O)C(=O)CB(O)O

atom x y z
C1 -1.737 -0.540 -1.374
C2 -0.264 -0.435 -1.750
C3 -0.036 -0.898 -3.183
C4 0.620 -1.272 -0.806
C5 0.513 -0.798 0.608
O6 -0.186 -1.332 1.448
C7 1.306 0.470 0.987
O8 1.940 1.042 0.126
C9 1.221 0.927 2.409
B10 -0.190 1.616 2.740
O11 -0.295 2.945 3.005
O12 -1.334 0.898 2.768
H13 -2.346 0.041 -2.065
H14 -2.070 -1.578 -1.423
H15 -1.936 -0.174 -0.368
H16 0.053 0.607 -1.669
H17 -0.647 -0.320 -3.876
H18 -0.310 -1.949 -3.292
H19 1.008 -0.785 -3.474
H20 1.656 -1.193 -1.132
H21 0.302 -2.314 -0.835
H22 2.054 1.604 2.585
H23 1.313 0.057 3.062
H24 0.539 3.409 2.950
H25 -1.172 -0.027 2.555

Angles: C1–C2–C3 111°, C1–C2–C4 111°, C3–C2–C4 109°, C2–C4–C5 111°, C4–C5–O6 124°, C4–C5–C7 117°, O6–C5–C7 119°, C5–C7–O8 119°, C5–C7–C9 117°, O8–C7–C9 124°, C7–C9–B10 112°, C9–B10–O11 122°, C9–B10–O12 121°, O11–B10–O12 117°

# O=[N+]([O-])c1ccc(C/C=C\CO)cc1

atom x y z
O1 2.805 0.394 -4.298
N2 2.922 0.660 -3.111
O3 3.850 1.290 -2.628
C4 1.872 0.190 -2.200
C5 1.968 0.495 -0.850
C6 0.970 0.050 0.004
C7 -0.103 -0.699 -0.485
C8 -1.186 -1.159 0.462
C9 -2.113 -0.028 0.804
C10 -2.215 0.574 1.993
C11 -1.406 0.227 3.209
O12 -0.120 0.851 3.207
C13 -0.168 -0.989 -1.847
C14 0.819 -0.546 -2.718
H15 2.808 1.069 -0.491
H16 1.014 0.285 1.060
H17 -0.724 -1.562 1.362
H18 -1.753 -1.964 -0.009
H19 -2.720 0.341 -0.015
H20 -2.906 1.404 2.087
H21 -1.203 -0.841 3.259
H22 -1.955 0.498 4.112
H23 -0.251 1.795 3.101
H24 -0.994 -1.572 -2.231
H25 0.787 -0.762 -3.774

Angles: O1–N2–O3 125°, O1–N2–C4 118°, O3–N2–C4 118°, N2–C4–C5 119°, N2–C4–C14 119°, C5–C4–C14 122°, C4–C5–C6 119°, C5–C6–C7 121°, C6–C7–C8 120°, C6–C7–C13 119°, C8–C7–C13 121°, C7–C8–C9 111°, C8–C9–C10 126°, C9–C10–C11 125°, C10–C11–O12 113°, C7–C13–C14 121°, C4–C14–C13 118°